## Electron affinities of radicals (calculated, gas phase, 298.15 K, from a machine-learned potential, ±0.02 eV)

radical: anion | electron affinity (eV)
COC(=O)C1CCCC(C(C)=O)[N]1: COC(=O)C1CCCC(C(C)=O)[N-]1 | 1.667
[CH2]C(=O)C1CCCC(C(=O)OC)N1: [CH2-]C(=O)C1CCCC(C(=O)OC)N1 | 2.108
[CH2]C(=O)ON=C[N+](=O)[O-]: [CH2-]C(=O)ON=C[N+](=O)[O-] | 2.707
[C]#Cc1cc[nH]c1C#N: [C-]#Cc1cc[nH]c1C#N | 3.286
C#CC1=C(C#N)[N]C=C1: C#Cc1cc[n-]c1C#N | 3.379